Computed isomers (gas phase, 298.15 K):

C9H17NO2S (±0.01 eV):

{"isomer": "CC(=O)N[C@@H]1[C@H](CCO)CS[C@@H]1C", "relative_enthalpy_ev": 0.000}
{"isomer": "CC(=O)N[C@@H]1[C@H](CCO)CS[C@H]1C", "relative_enthalpy_ev": 0.136}
{"isomer": "CC(=O)N[C@@H]1[C@@H](CCO)CS[C@H]1C", "relative_enthalpy_ev": 0.190}
{"isomer": "CC(=O)N[C@@H]1[C@@H](CCO)CS[C@@H]1C", "relative_enthalpy_ev": 0.213}

C11H10ClF5N2O3 (±0.014 eV):

{"isomer": "C=C[C@@H]1[C@@H](C(=O)O[C@@]2(C(N)=O)[C@@H](Cl)[C@@H]2C(F)F)[N@]1C(F)(F)F", "relative_enthalpy_ev": 0.000}
{"isomer": "C=C[C@@H]1[C@@H](C(=O)O[C@]2(C(N)=O)[C@@H](Cl)[C@@H]2C(F)F)[N@]1C(F)(F)F", "relative_enthalpy_ev": 0.034}
{"isomer": "C=C[C@@H]1[C@@H](C(=O)O[C@@]2(C(N)=O)[C@@H](Cl)[C@@H]2C(F)F)[N@@]1C(F)(F)F", "relative_enthalpy_ev": 0.039}
{"isomer": "C=C[C@@H]1[C@@H](C(=O)O[C@@]2(C(N)=O)[C@H](Cl)[C@@H]2C(F)F)[N@@]1C(F)(F)F", "relative_enthalpy_ev": 0.174}

C5H7NO2 (±0.016 eV):

{"isomer": "CCOC(=O)CC#N", "relative_enthalpy_ev": 0.000}
{"isomer": "CCC(=C=O)C(N)=O", "relative_enthalpy_ev": 0.073}
{"isomer": "CCOc1ncco1", "relative_enthalpy_ev": 0.630}
{"isomer": "CC(=O)[C@@H]1CN1C=O", "relative_enthalpy_ev": 1.200}
{"isomer": "Cc1cc(CO)no1", "relative_enthalpy_ev": 1.394}
{"isomer": "N#C[C@@H](O)C[C@H]1CO1", "relative_enthalpy_ev": 1.631}

C11H21NS (±0.02 eV):

{"isomer": "N[C@@H]1CCCC[C@]2(S)CCCC[C@H]12", "relative_enthalpy_ev": 0.000}
{"isomer": "CC(C)(C)[C@@H]1NC[C@@H]2CCCS[C@H]21", "relative_enthalpy_ev": 0.079}
{"isomer": "C1CSCC[C@@H]2CCNCC[C@@H]2C1", "relative_enthalpy_ev": 0.803}
{"isomer": "C1CCN[C@@H]2CCSCC[C@@H]2CC1", "relative_enthalpy_ev": 0.807}

C8H9F3O2 (±0.01 eV):

{"isomer": "CC(=O)C/C=C/C(=O)CC(F)(F)F", "relative_enthalpy_ev": 0.000}
{"isomer": "CC(=O)C/C=C\\C(=O)CC(F)(F)F", "relative_enthalpy_ev": 0.016}

C14H18N6O2 (±0.014 eV):

{"isomer": "C(=C\\n1ccnc1OCN1CCCCOC1)/c1cnnnc1", "relative_enthalpy_ev": 0.000}
{"isomer": "C(=C/n1ccnc1OCN1CCCCOC1)/c1cnnnc1", "relative_enthalpy_ev": 0.201}

C6H10ClN (±0.008 eV):

{"isomer": "C=CCN(C)/C=C/Cl", "relative_enthalpy_ev": 0.000}
{"isomer": "C=CCN(C)/C=C\\Cl", "relative_enthalpy_ev": 0.092}

C6H11NO3 (±0.009 eV):

{"isomer": "CN(C)[C@@H]1COC(=O)[C@H]1O", "relative_enthalpy_ev": 0.000}
{"isomer": "CN(C)[C@@H]1COC(=O)[C@@H]1O", "relative_enthalpy_ev": 0.113}